Reaction enthalpies from bond strengths (calculated, isolated molecules, 298.15 K, bond dissociation enthalpies in kJ/mol, from a machine-learned potential, ±2 kJ/mol)

O=C(O)CC(CO)CCC(F)(F)F + hydrogen chloride, Cl -> OCCl + O=C(O)CCCCC(F)(F)F: ΔH 23 kJ/mol
  broken: C-C in O=C(O)CC(CO)CCC(F)(F)F 358, Cl-H in hydrogen chloride, Cl 431
  formed: C-Cl in OCCl 348, C-H in O=C(O)CCCCC(F)(F)F 418

COC(=O)c1nccc(O)n1 + ammonia, N -> COC(=O)c1nccc(N)n1 + water, O: ΔH -11 kJ/mol
  broken: C-O in COC(=O)c1nccc(O)n1 488, N-H in ammonia, N 449
  formed: C-N in COC(=O)c1nccc(N)n1 452, O-H in water, O 496

CN=C(Cc1ccc(C#N)cc1)OC + hydrogen bromide, Br -> N#Cc1ccc(CBr)cc1 + CN=COC: ΔH 34 kJ/mol
  broken: C-C in CN=C(Cc1ccc(C#N)cc1)OC 336, Br-H in hydrogen bromide, Br 365
  formed: C-Br in N#Cc1ccc(CBr)cc1 239, C-H in CN=COC 428